Isomers (calculated, gas phase, 298.15 K)

C5H13BN2O2S (±0.9 kJ/mol):

isomer,relative enthalpy (kJ/mol)
NN[C@H]1CC[C@@H](B(O)O)CS1,0.0
NN[C@H]1CC[C@H](B(O)O)CS1,5.7

C8H11NO3 (±2 kJ/mol):

isomer,relative enthalpy (kJ/mol)
CC(=O)CC(=O)C[C@H](O)CC#N,0.0
CC(=O)C[C@H]1C[C@H]1/C=C/[N+](=O)[O-],360.3

C11H17NO5S2 (±1.2 kJ/mol):

isomer,relative enthalpy (kJ/mol)
O=C(C[C@H]1O[C@H](O)C[C@@H]1N[C@H]1S[C@H]1O)[C@@H]1CCOS1,5.5
O=C(C[C@H]1O[C@H](O)C[C@@H]1N[C@H]1S[C@@H]1O)[C@@H]1CCOS1,6.2
O=C(C[C@H]1O[C@H](O)C[C@@H]1N[C@@H]1S[C@H]1O)[C@@H]1CCOS1,15.8
O=C(C[C@H]1O[C@H](O)C[C@@H]1N[C@H]1S[C@H]1O)[C@H]1CCOS1,0.0